# Geometry and vibrations of N[P@H]COC(F)(F)F, C2H5F3NOP (calculated, isolated molecules, Å, at the energy minimum)

13
N[P@H]COC(F)(F)F
N -1.1700 -0.1357 2.1037
P 0.5080 -0.2168 1.9503
C 0.8212 0.3102 0.2140
O -0.0865 -0.3778 -0.6723
C -0.0043 -0.0223 -1.9603
F 1.2102 -0.2393 -2.4763
F -0.8809 -0.7348 -2.6449
F -0.2752 1.2741 -2.1550
H -1.7457 -0.3877 1.3157
H -1.5223 0.6665 2.5960
H 0.6261 -1.5911 1.6586
H 1.8512 0.0691 -0.0536
H 0.6681 1.3856 0.1240

Vibrational wavenumbers, cm⁻¹: 29, 75, 130, 169, 217, 336, 338, 436, 440, 483, 594, 624, 668, 719, 767, 848, 883, 904, 1005, 1063, 1092, 1194, 1258, 1267, 1296, 1365, 1483, 1609, 2418, 3050, 3114, 3562, 3678
Zero-point energy: 53.1 kcal/mol
Entropy at 298.15 K (vibrations below 60 cm^-1 counted as 60): 390.9 J/(mol K)
Rotational constants (GHz): 3.610, 0.846, 0.796